Distorted molecules, computed positions (Å), displacements from the relaxed shape (Å), forces (kJ/mol/Å, ±0.9) and work on the way back, half of force times distance (kJ/mol). Atoms in the order of the SMILES, hydrogens last

COC/C=C/C=C\C=C/[SiH3]

Positions:
C1 1.641 -3.593 2.143
O2 0.939 -2.498 1.631
C3 -0.320 -2.308 2.252
C4 -1.045 -1.115 1.638
C5 -0.529 -0.406 0.657
C6 -1.301 0.741 0.129
C7 -0.844 1.574 -0.853
C8 0.396 1.454 -1.535
C9 0.799 2.301 -2.512
Si10 -0.201 3.732 -3.215
H11 1.819 -3.448 3.264
H12 2.585 -3.659 1.677
H13 1.039 -4.529 2.063
H14 -0.179 -2.131 3.312
H15 -0.941 -3.251 2.137
H16 -1.997 -0.926 2.060
H17 0.432 -0.666 0.252
H18 -2.273 0.948 0.556
H19 -1.572 2.370 -1.133
H20 1.072 0.750 -1.245
H21 1.753 2.178 -2.979
H22 -0.912 4.506 -2.188
H23 0.733 4.691 -3.925
H24 -1.151 3.296 -4.197

Displacements:
C1 0.011 -0.004 -0.037
O2 0.002 -0.003 0.004
C3 -0.004 0.013 0.012
C4 -0.013 0.041 -0.008
C5 0.015 -0.024 -0.011
C6 -0.016 0.002 0.001
C7 0.028 -0.002 -0.003
C8 -0.003 -0.045 0.006
C9 0.012 -0.032 0.018
Si10 -0.017 -0.025 0.011
H11 0.003 -0.007 0.016
H12 0.006 0.010 0.019
H13 -0.029 -0.009 0.015
H14 0.010 0.033 -0.008
H15 -0.017 -0.023 0.014
H16 0.017 0.024 0.000
H17 -0.004 -0.053 -0.023
H18 -0.009 0.035 -0.004
H19 -0.028 -0.002 0.014
H20 -0.004 0.040 -0.009
H21 -0.013 0.032 -0.017
H22 0.009 0.023 -0.014
H23 -0.021 0.000 -0.045
H24 0.011 -0.005 0.039

Forces:
C1 -133.2 -22.9 240.8
O2 -30.9 33.9 -26.3
C3 -46.8 -41.9 -86.2
C4 118.9 -209.3 91.2
C5 -88.9 148.0 -79.6
C6 134.6 -9.2 -60.2
C7 -207.1 -1.8 83.3
C8 -51.2 233.5 -136.3
C9 -100.8 60.2 -10.6
Si10 109.2 45.7 20.5
H11 -11.2 -15.9 -116.9
H12 77.4 -14.1 -68.2
H13 50.4 42.3 -21.6
H14 2.2 -2.0 45.5
H15 47.7 87.0 13.1
H16 -80.6 34.8 27.0
H17 10.9 4.5 -5.5
H18 0.2 -13.4 9.9
H19 87.3 -48.1 -0.3
H20 150.8 -203.6 87.6
H21 55.3 -32.6 -2.5
H22 -7.2 -0.1 13.4
H23 -29.1 -43.7 32.4
H24 -58.1 -31.4 -50.5

Work:
C1 5.1
O2 0.1
C3 0.7
C4 5.4
C5 2.0
C6 1.1
C7 3.0
C8 5.6
C9 1.7
Si10 1.4
H11 0.9
H12 0.5
H13 1.1
H14 0.2
H15 1.3
H16 0.3
H17 0.1
H18 0.3
H19 1.2
H20 4.8
H21 0.9
H22 0.1
H23 0.4
H24 1.2

Sum of the work: 39.3 kJ/mol. Energy above the relaxed shape: 39.5 kJ/mol

CC(C)/N=C/C=C/C=O

Positions:
C1 -0.395 -1.608 -2.468
C2 -0.792 -0.175 -1.479
C3 -2.228 -0.008 -1.693
N4 -0.443 -0.444 -0.313
C5 0.490 0.491 0.329
C6 0.847 0.313 1.641
C7 1.527 1.099 2.081
C8 2.112 0.911 3.693
O9 2.709 1.874 4.287
H10 -0.699 -2.440 -1.923
H11 -0.613 -1.478 -3.434
H12 0.869 -1.600 -2.278
H13 -0.244 0.376 -2.013
H14 -2.585 -0.083 -2.598
H15 -2.894 -0.752 -1.389
H16 -2.679 0.804 -1.157
H17 0.666 1.284 -0.161
H18 0.369 -0.464 2.305
H19 2.214 1.856 1.535
H20 1.525 0.294 4.346

Displacements:
C1 -0.082 -0.040 -0.165
C2 -0.045 0.126 0.102
C3 0.019 0.074 0.009
N4 -0.028 -0.004 -0.142
C5 0.081 0.095 0.004
C6 0.057 -0.003 -0.085
C7 -0.125 -0.068 -0.222
C8 0.115 -0.124 -0.030
O9 -0.054 0.102 -0.015
H10 0.116 -0.009 -0.054
H11 -0.042 0.027 -0.075
H12 0.107 0.117 -0.062
H13 -0.024 -0.184 0.002
H14 -0.052 -0.079 0.152
H15 -0.114 0.167 -0.135
H16 -0.129 -0.027 0.034
H17 -0.192 0.085 0.111
H18 0.032 0.019 0.003
H19 0.093 -0.119 -0.219
H20 0.021 0.095 0.097

Forces:
C1 508.1 250.9 533.2
C2 -466.5 -556.2 -674.5
C3 -57.7 89.5 370.6
N4 604.0 187.2 1161.2
C5 -714.8 -982.9 -241.5
C6 -1225.4 -1396.2 -487.4
C7 1696.2 1397.7 1127.3
C8 -51.7 599.3 -50.7
O9 -120.1 -355.3 -243.2
H10 -97.5 -141.4 41.0
H11 -102.1 29.1 -337.4
H12 -329.8 -9.7 -88.6
H13 388.1 538.9 -371.1
H14 -79.4 89.6 -543.9
H15 -17.1 -217.9 177.2
H16 16.6 105.6 -3.9
H17 173.7 559.7 -347.2
H18 42.7 48.6 -118.2
H19 -161.1 -95.4 90.9
H20 -6.0 -141.0 6.5

Work:
C1 69.8
C2 58.9
C3 -4.4
N4 91.3
C5 76.1
C6 12.1
C7 278.7
C8 39.4
O9 13.1
H10 6.1
H11 -15.2
H12 15.5
H13 54.6
H14 42.8
H15 29.2
H16 2.6
H17 12.2
H18 -1.0
H19 11.8
H20 6.4

Sum of the work: 799.9 kJ/mol. Energy above the relaxed shape: 806.1 kJ/mol

OC/C=C/C=C\B(O)O

Positions:
O1 -2.785 0.360 2.336
C2 -2.498 0.653 1.063
C3 -1.662 -0.428 0.453
C4 -0.391 -0.228 -0.056
C5 0.397 -1.196 -0.758
C6 1.561 -1.192 -1.034
B7 2.533 0.183 -1.051
O8 3.321 0.421 -2.034
O9 2.581 1.080 -0.093
H10 -3.384 0.852 2.790
H11 -3.423 0.788 0.508
H12 -2.023 1.580 1.009
H13 -2.065 -1.426 0.492
H14 -0.031 0.779 -0.088
H15 -0.088 -2.225 -0.651
H16 2.052 -1.949 -1.612
H17 3.832 1.169 -1.929
H18 1.955 0.796 0.690

Displacements:
O1 0.005 0.060 -0.072
C2 -0.014 0.003 0.001
C3 -0.033 -0.001 -0.035
C4 0.032 -0.021 -0.006
C5 0.011 0.063 -0.110
C6 -0.080 -0.077 0.085
B7 0.018 0.006 0.021
O8 -0.033 -0.002 0.081
O9 0.061 0.014 -0.064
H10 0.096 -0.036 0.069
H11 -0.017 0.051 0.030
H12 -0.066 -0.027 -0.004
H13 -0.030 0.006 -0.028
H14 0.009 -0.029 -0.015
H15 0.015 0.000 0.076
H16 -0.030 0.037 -0.021
H17 -0.038 -0.051 0.044
H18 -0.025 0.020 -0.017

Forces:
O1 227.9 -373.5 176.1
C2 -55.4 -2.6 -207.6
C3 203.8 32.9 -48.1
C4 -266.4 74.3 41.3
C5 -1111.8 -367.9 444.6
C6 1242.3 335.9 -399.8
B7 -285.5 -303.7 108.0
O8 76.2 -222.5 -383.0
O9 -241.4 60.5 497.0
H10 -243.6 230.7 114.3
H11 -23.1 -23.1 -55.5
H12 121.7 157.0 -37.7
H13 -13.1 -22.3 -11.7
H14 13.1 67.8 17.1
H15 9.6 111.3 -86.2
H16 -2.3 -83.7 24.7
H17 153.0 225.9 29.1
H18 195.0 103.1 -222.5

Work:
O1 17.0
C2 -0.3
C3 2.5
C4 5.2
C5 42.2
C6 79.6
B7 2.3
O8 16.5
O9 22.8
H10 11.9
H11 1.2
H12 6.1
H13 -0.3
H14 1.1
H15 3.2
H16 1.8
H17 8.0
H18 -0.5

Sum of the work: 220.4 kJ/mol. Energy above the relaxed shape: 216.9 kJ/mol

C=C[C@@H](N/C=C/CF)OC

Positions:
C1 -2.655 -0.716 1.287
C2 -2.030 -1.130 0.178
C3 -0.507 -1.424 0.108
N4 0.045 -0.661 -0.976
C5 0.100 0.722 -0.844
C6 1.042 1.483 -1.358
C7 0.996 2.969 -1.234
F8 2.074 3.470 -0.477
O9 -0.021 -1.220 1.351
C10 1.336 -1.627 1.473
H11 -2.125 -0.647 2.239
H12 -3.723 -0.526 1.239
H13 -2.525 -1.216 -0.767
H14 -0.379 -2.483 -0.201
H15 0.932 -1.084 -1.324
H16 -0.660 1.147 -0.229
H17 1.874 1.118 -1.962
H18 0.072 3.273 -0.741
H19 1.070 3.491 -2.221
H20 1.961 -0.916 0.854
H21 1.671 -1.535 2.482
H22 1.542 -2.613 1.110

Displacements:
C1 0.013 0.021 0.016
C2 -0.005 -0.028 0.013
C3 0.053 -0.001 0.011
N4 -0.027 -0.005 -0.023
C5 -0.041 0.002 -0.033
C6 -0.017 -0.033 0.015
C7 0.000 -0.019 -0.002
F8 0.001 0.009 -0.004
O9 -0.020 0.002 -0.023
C10 -0.024 -0.034 0.032
H11 0.022 0.000 0.027
H12 0.003 -0.002 -0.007
H13 0.021 -0.027 0.012
H14 0.054 -0.008 -0.013
H15 0.032 -0.006 0.018
H16 0.001 0.006 -0.013
H17 0.001 0.022 -0.009
H18 -0.010 -0.019 -0.017
H19 0.010 -0.008 -0.029
H20 -0.025 0.016 0.018
H21 0.011 -0.029 0.001
H22 0.039 0.014 -0.002

Forces:
C1 10.1 -41.5 -25.7
C2 114.8 11.6 51.5
C3 -274.5 -74.9 -126.9
N4 144.2 -43.1 -50.1
C5 15.8 -109.4 35.8
C6 118.8 150.3 -85.9
C7 1.8 38.6 -55.3
F8 -27.6 -28.2 -13.5
O9 143.5 -16.1 169.6
C10 65.6 196.1 -126.7
H11 -25.9 7.9 -38.4
H12 18.9 7.5 17.8
H13 -29.3 -4.7 -26.6
H14 -1.5 27.5 14.9
H15 -107.5 70.6 28.3
H16 -56.8 18.6 23.5
H17 -25.3 -28.7 22.9
H18 5.8 10.2 4.4
H19 -8.2 -49.0 72.3
H20 -39.1 -69.2 61.1
H21 -16.0 5.4 67.3
H22 -27.4 -79.5 -20.4

Work:
C1 0.6
C2 0.1
C3 7.9
N4 1.3
C5 1.0
C6 4.1
C7 0.3
F8 0.1
O9 3.4
C10 6.1
H11 0.8
H12 0.0
H13 0.4
H14 0.2
H15 1.7
H16 0.1
H17 0.4
H18 0.2
H19 0.9
H20 -0.5
H21 0.1
H22 1.1

Sum of the work: 30.5 kJ/mol. Energy above the relaxed shape: 30.7 kJ/mol

COc1ccc(/C=C\[C@@H]2CO2)cc1

Positions:
C1 3.730 2.643 -0.087
O2 2.381 2.692 0.241
C3 1.599 1.425 0.287
C4 0.377 1.640 0.480
C5 -0.400 0.487 0.688
C6 0.196 -0.882 0.248
C7 -0.591 -2.129 0.476
C8 -1.910 -2.262 0.004
C9 -2.763 -1.263 -0.722
C10 -4.171 -1.033 -0.410
O11 -3.709 -1.833 -1.414
C12 1.414 -0.923 0.044
C13 2.178 0.310 0.118
H14 4.028 3.583 -0.054
H15 4.251 2.107 0.591
H16 3.901 2.297 -1.149
H17 -0.082 2.565 0.812
H18 -1.572 0.473 0.734
H19 -0.249 -3.062 0.604
H20 -2.450 -3.256 0.033
H21 -2.218 -0.360 -1.136
H22 -4.789 -1.805 0.445
H23 -4.777 -0.192 -0.434
H24 1.975 -1.689 -0.040
H25 3.265 0.220 -0.196

Displacements:
C1 0.010 -0.024 0.026
O2 0.046 -0.018 0.065
C3 -0.078 -0.098 0.073
C4 0.062 0.048 -0.033
C5 0.043 0.050 0.116
C6 0.069 -0.062 -0.082
C7 0.056 -0.061 0.099
C8 0.003 -0.012 0.030
C9 0.013 -0.013 -0.042
C10 0.022 0.092 -0.093
O11 0.101 -0.029 0.095
C12 -0.081 -0.054 -0.022
C13 -0.093 0.027 0.122
H14 -0.032 -0.112 0.033
H15 -0.010 0.022 -0.044
H16 -0.002 0.051 -0.047
H17 0.041 0.004 0.103
H18 -0.084 -0.034 -0.109
H19 -0.130 -0.130 -0.159
H20 -0.087 -0.028 -0.049
H21 0.073 0.025 -0.023
H22 -0.199 -0.042 -0.018
H23 -0.079 -0.013 0.032
H24 0.010 0.140 0.063
H25 -0.060 0.021 0.028

Forces:
C1 -235.0 -238.6 -317.8
O2 -218.8 -154.5 27.5
C3 808.4 677.3 -103.5
C4 -988.9 -61.6 320.6
C5 -154.2 -228.5 -280.2
C6 -961.9 160.3 414.0
C7 -484.4 300.6 -315.9
C8 114.6 -3.9 82.3
C9 407.0 244.7 292.4
C10 -202.8 -418.7 514.0
O11 -296.7 -150.5 -491.5
C12 619.9 637.0 -25.6
C13 391.2 -637.7 -234.3
H14 139.5 419.6 17.6
H15 183.4 -197.7 192.6
H16 -9.0 -4.2 100.3
H17 42.0 17.9 -54.6
H18 243.7 40.0 51.6
H19 222.6 -272.8 115.1
H20 87.1 106.3 19.6
H21 -52.5 -111.5 6.6
H22 215.5 219.9 -189.8
H23 -46.8 175.1 -127.7
H24 320.5 -548.6 -88.3
H25 -144.7 29.6 75.2

Work:
C1 2.4
O2 2.7
C3 68.5
C4 37.4
C5 25.3
C6 55.1
C7 38.4
C8 -1.4
C9 5.1
C10 45.4
O11 36.1
C12 42.0
C13 41.1
H14 25.4
H15 7.3
H16 2.5
H17 1.9
H18 13.7
H19 5.9
H20 5.8
H21 3.4
H22 24.4
H23 1.3
H24 39.6
H25 -5.7

Sum of the work: 523.7 kJ/mol. Energy above the relaxed shape: 525.9 kJ/mol